Geometry of Sc1cc(C[C@@H]2CCCC[C@@H]2Cl)co1, C11H15ClOS (computed, isolated molecules, Å, at the energy minimum)

29
Sc1cc(C[C@@H]2CCCC[C@@H]2Cl)co1 C11H15ClOS
C -1.64 -0.40 1.80
H 2.00 -0.62 -1.10
C 0.70 0.95 -1.71
H 1.69 4.91 -3.37
C -1.11 -0.22 0.39
H 0.47 -1.16 -1.77
H 0.70 -1.42 2.93
C -0.22 1.30 -2.64
C 0.37 -0.56 0.29
C 1.38 2.17 -1.38
C 0.93 -0.41 -1.13
H -1.90 -2.53 1.79
H -0.96 0.73 -3.19
H -1.14 0.35 2.42
H -1.69 -1.85 3.39
H 0.34 -3.11 2.64
C 0.15 -2.10 2.28
S 1.09 4.87 -2.17
H 0.19 -2.69 0.20
Cl -2.08 -1.25 -0.75
C 0.66 -1.95 0.85
C 0.81 3.15 -2.13
H -2.71 -0.19 1.82
H 0.87 0.18 0.93
H -1.29 0.79 0.04
C -1.34 -1.79 2.36
H 1.74 -2.13 0.81
H 2.19 2.30 -0.68
O -0.18 2.64 -2.91

Rotational constants (GHz): 1.142, 0.255, 0.242